**Conformers, computed (isolated molecules, atoms numbered as in the SMILES, hydrogens last, machine-learned potential, ±0.4 kJ/mol)**

C1CC(CO[SiH2]C2CC2)C1

| conformer | shape | ΔE (kJ/mol) |
| --- | --- | --- |
| 1 | C2-C3-C4-O5 -51°; C3-C4-O5-Si6 -173°; C4-O5-Si6-C7 -55°; O5-Si6-C7-C8 86° | 0.0 |
| 2 | C2-C3-C4-O5 -53°; C3-C4-O5-Si6 180°; C4-O5-Si6-C7 -180°; O5-Si6-C7-C8 34° | 0.5 |
| 3 | C2-C3-C4-O5 171°; C3-C4-O5-Si6 97°; C4-O5-Si6-C7 -61°; O5-Si6-C7-C8 84° | 1.5 |
| 4 | C2-C3-C4-O5 53°; C3-C4-O5-Si6 -180°; C4-O5-Si6-C7 -180°; O5-Si6-C7-C8 -153° | 1.5 |
| 5 | C2-C3-C4-O5 173°; C3-C4-O5-Si6 -177°; C4-O5-Si6-C7 -59°; O5-Si6-C7-C8 88° | 1.5 |

C=C(C)CO[SiH2]C

| conformer | shape | ΔE (kJ/mol) |
| --- | --- | --- |
| 1 | C1-C2-C4-O5 123°; C2-C4-O5-Si6 -66°; C4-O5-Si6-C7 -166° | 0.0 |
| 2 | C1-C2-C4-O5 0°; C2-C4-O5-Si6 179°; C4-O5-Si6-C7 180° | 0.6 |
| 3 | C1-C2-C4-O5 123°; C2-C4-O5-Si6 -74°; C4-O5-Si6-C7 85° | 0.6 |
| 4 | C1-C2-C4-O5 125°; C2-C4-O5-Si6 179°; C4-O5-Si6-C7 176° | 1.5 |
| 5 | C1-C2-C4-O5 1°; C2-C4-O5-Si6 179°; C4-O5-Si6-C7 -67° | 3.0 |

C=C(C)CO[SiH2]C(=O)O

| conformer | shape | ΔE (kJ/mol) |
| --- | --- | --- |
| 1 | C1-C2-C4-O5 114°; C2-C4-O5-Si6 -51°; C4-O5-Si6-C7 -52°; O5-Si6-C7-O8 6°; Si6-C7-O9-H19 -180° | 0.0 |
| 2 | C1-C2-C4-O5 113°; C2-C4-O5-Si6 -72°; C4-O5-Si6-C7 83°; O5-Si6-C7-O8 -160°; Si6-C7-O9-H19 177° | 3.4 |
| 3 | C1-C2-C4-O5 -1°; C2-C4-O5-Si6 164°; C4-O5-Si6-C7 64°; O5-Si6-C7-O8 -17°; Si6-C7-O9-H19 178° | 3.7 |
| 4 | C1-C2-C4-O5 127°; C2-C4-O5-Si6 -178°; C4-O5-Si6-C7 -62°; O5-Si6-C7-O8 9°; Si6-C7-O9-H19 -179° | 4.1 |
| 5 | C1-C2-C4-O5 6°; C2-C4-O5-Si6 101°; C4-O5-Si6-C7 -46°; O5-Si6-C7-O8 67°; Si6-C7-O9-H19 178° | 6.2 |

C=C(C)CO[SiH2]C(F)(F)F

| conformer | shape | ΔE (kJ/mol) |
| --- | --- | --- |
| 1 | C1-C2-C4-O5 119°; C2-C4-O5-Si6 -58°; C4-O5-Si6-C7 -59°; O5-Si6-C7-F8 -58° | 0.0 |
| 2 | C1-C2-C4-O5 125°; C2-C4-O5-Si6 -82°; C4-O5-Si6-C7 89°; O5-Si6-C7-F8 171° | 1.6 |
| 3 | C1-C2-C4-O5 -2°; C2-C4-O5-Si6 163°; C4-O5-Si6-C7 66°; O5-Si6-C7-F8 58° | 2.1 |
| 4 | C1-C2-C4-O5 122°; C2-C4-O5-Si6 -113°; C4-O5-Si6-C7 65°; O5-Si6-C7-F8 -65° | 2.4 |
| 5 | C1-C2-C4-O5 -1°; C2-C4-O5-Si6 -101°; C4-O5-Si6-C7 -78°; O5-Si6-C7-F8 60° | 2.5 |

C=C(C)CO[SiH2]CCO

| conformer | shape | ΔE (kJ/mol) |
| --- | --- | --- |
| 1 | C1-C2-C4-O5 -5°; C2-C4-O5-Si6 170°; C4-O5-Si6-C7 175°; O5-Si6-C7-C8 -50°; Si6-C7-C8-O9 69°; hydrogen bond O9-H···O5 2.05 Å | 0.0 |
| 2 | C1-C2-C4-O5 -5°; C2-C4-O5-Si6 -155°; C4-O5-Si6-C7 65°; O5-Si6-C7-C8 49°; Si6-C7-C8-O9 -70° | 1.7 |
| 3 | C1-C2-C4-O5 123°; C2-C4-O5-Si6 -99°; C4-O5-Si6-C7 63°; O5-Si6-C7-C8 59°; Si6-C7-C8-O9 178° | 6.3 |
| 4 | C1-C2-C4-O5 2°; C2-C4-O5-Si6 -169°; C4-O5-Si6-C7 -180°; O5-Si6-C7-C8 60°; Si6-C7-C8-O9 179° | 6.9 |
| 5 | C1-C2-C4-O5 1°; C2-C4-O5-Si6 -179°; C4-O5-Si6-C7 180°; O5-Si6-C7-C8 -60°; Si6-C7-C8-O9 -176° | 6.9 |

C=C(C)CO[SiH2]CO

| conformer | shape | ΔE (kJ/mol) |
| --- | --- | --- |
| 1 | C1-C2-C4-O5 128°; C2-C4-O5-Si6 -95°; C4-O5-Si6-C7 76°; O5-Si6-C7-O8 -68°; Si6-C7-O8-H20 62° | 0.0 |
| 2 | C1-C2-C4-O5 -121°; C2-C4-O5-Si6 100°; C4-O5-Si6-C7 -54°; O5-Si6-C7-O8 -52°; Si6-C7-O8-H20 70° | 1.1 |
| 3 | C1-C2-C4-O5 125°; C2-C4-O5-Si6 -63°; C4-O5-Si6-C7 -53°; O5-Si6-C7-O8 67°; Si6-C7-O8-H20 47° | 3.3 |
| 4 | C1-C2-C4-O5 -2°; C2-C4-O5-Si6 178°; C4-O5-Si6-C7 172°; O5-Si6-C7-O8 -49°; Si6-C7-O8-H20 46° | 3.4 |
| 5 | C1-C2-C4-O5 125°; C2-C4-O5-Si6 166°; C4-O5-Si6-C7 71°; O5-Si6-C7-O8 -63°; Si6-C7-O8-H20 -180° | 4.4 |